# Electron affinities of radicals, calculated (isolated molecules, 298.15 K, ±0.02 eV)

{"radical": "CN(C)[C](O)C(=O)OCC(C)(C)C", "anion": "CN(C)[C-](O)C(=O)OCC(C)(C)C", "electron_affinity_ev": 1.012}
{"radical": "CN(C)[C](O)C(=O)OCC1CC1", "anion": "CN(C)[C-](O)C(=O)OCC1CC1", "electron_affinity_ev": 1.013}
{"radical": "CN(C)[C](O)C(=O)OCC=O", "anion": "CN(C)[C-](O)C(=O)OCC=O", "electron_affinity_ev": 1.243}
{"radical": "CCOC(=O)[C](O)NC(C)=O", "anion": "CCOC(=O)[C-](O)NC(C)=O", "electron_affinity_ev": 1.418}
{"radical": "CCOC(=O)[C](O)S", "anion": "CCOC(=O)[C-](O)S", "electron_affinity_ev": 1.521}
{"radical": "CN(C)[C](O)C(=O)OCCl", "anion": "CN(C)[C-](O)C(=O)OCCl", "electron_affinity_ev": 1.522}
{"radical": "CN(C)[C](O)C(=O)OCC(=O)O", "anion": "CN(C)[C-](O)C(=O)OCC(=O)O", "electron_affinity_ev": 2.013}
{"radical": "[CH2]C(=O)NC(O)C(=O)OCC", "anion": "[CH2-]C(=O)NC(O)C(=O)OCC", "electron_affinity_ev": 2.016}
{"radical": "CN(C)C(O)C(=O)O[CH]C(=O)O", "anion": "CN(C)C(O)C(=O)O[CH-]C(=O)O", "electron_affinity_ev": 2.220}
{"radical": "CCOC(=O)[C](O)S(C)(=O)=O", "anion": "CCOC(=O)[C-](O)S(C)(=O)=O", "electron_affinity_ev": 2.368}
{"radical": "CN(C)C(O)C(=O)O[CH]C=O", "anion": "CN(C)C(O)C(=O)O[CH-]C=O", "electron_affinity_ev": 2.389}
{"radical": "CN(C)C([O])C(=O)OCC1CC1", "anion": "CN(C)C([O-])C(=O)OCC1CC1", "electron_affinity_ev": 2.650}
{"radical": "CN(C)C([O])C(=O)OCC(C)(C)C", "anion": "CN(C)C([O-])C(=O)OCC(C)(C)C", "electron_affinity_ev": 2.709}
{"radical": "CCOC(=O)C(O)[S]", "anion": "CCOC(=O)C(O)[S-]", "electron_affinity_ev": 2.728}
{"radical": "[CH2]S(=O)(=O)C(O)C(=O)OCC", "anion": "[CH2-]S(=O)(=O)C(O)C(=O)OCC", "electron_affinity_ev": 2.832}
{"radical": "CN(C)C([O])C(=O)OCC=O", "anion": "CN(C)C([O-])C(=O)OCC=O", "electron_affinity_ev": 2.869}
{"radical": "CCOC(=O)C([O])NC(C)=O", "anion": "CCOC(=O)C([O-])NC(C)=O", "electron_affinity_ev": 2.999}
{"radical": "CN(C)C([O])C(=O)OCCl", "anion": "CN(C)C([O-])C(=O)OCCl", "electron_affinity_ev": 3.067}
{"radical": "CCOC(=O)C(O)[N]C(C)=O", "anion": "CCOC(=O)C(O)[N-]C(C)=O", "electron_affinity_ev": 3.203}
{"radical": "CN(C)C(O)C(=O)OCC([O])=O", "anion": "CN(C)C(O)C(=O)OCC(=O)[O-]", "electron_affinity_ev": 4.109}